# Computed geometry (gas phase, Å, at the energy minimum)

18
C7H7NO2S
H -0.0639 -2.4817 1.4572
C -0.5240 -1.0793 -1.5953
H -0.7917 -1.3386 -2.6101
H -0.4531 2.6198 0.5667
C 0.4486 2.0462 0.3529
H -0.6855 -3.0946 -0.8883
S -0.2877 1.5126 -2.5057
N 0.4222 -0.1190 2.3829
C 0.1299 -0.4122 0.9745
C -0.2324 0.2465 -1.2754
H -0.5746 0.6912 -3.5196
C -0.1259 -1.7412 0.6754
H 0.9495 2.5042 -0.4990
O -0.0623 0.8952 2.8652
C -0.4653 -2.0704 -0.6267
O 1.1107 -0.9251 2.9918
H 1.0989 2.1271 1.2173
C 0.1066 0.6194 0.0362

Structure: Cc1c(S)cccc1[N+](=O)[O-]